Calculated enthalpies of isomers (gas phase, 298.15 K)

**C10H19NO4S (±0.7 kcal/mol)**

{"isomer": "C[C@H]1OC[C@H]2[C@@H]1CC[C@H](NO)[C@H]2S(C)(=O)=O", "enthalpy_above_the_lowest_of_these_kcal_per_mol": 0.0}
{"isomer": "CC(C)[C@H]1C[C@@H](S(C)(=O)=O)CC[C@@H]1[N+](=O)[O-]", "enthalpy_above_the_lowest_of_these_kcal_per_mol": 11.1}

**C17H26N2S (±0.3 kcal/mol)**

{"isomer": "c1ccc(CS[C@H]2CNCC[C@H]3CNCC[C@@H]3C2)cc1", "enthalpy_above_the_lowest_of_these_kcal_per_mol": 0.0}
{"isomer": "c1ccc(CS[C@H]2CNCC[C@H]3CNCC[C@H]3C2)cc1", "enthalpy_above_the_lowest_of_these_kcal_per_mol": 0.1}
{"isomer": "c1ccc(CS[C@H]2CNCC[C@@H]3CNCC[C@@H]3C2)cc1", "enthalpy_above_the_lowest_of_these_kcal_per_mol": 0.5}
{"isomer": "c1ccc(CS[C@H]2CNCC[C@@H]3CNCC[C@H]3C2)cc1", "enthalpy_above_the_lowest_of_these_kcal_per_mol": 0.6}

**C5H7NO3S (±0.2 kcal/mol)**

{"isomer": "COC(=O)CC(=O)/N=C/S", "enthalpy_above_the_lowest_of_these_kcal_per_mol": 0.0}
{"isomer": "COC(=O)CC(=O)/N=C\\S", "enthalpy_above_the_lowest_of_these_kcal_per_mol": 0.1}

**C12H20F3N3O3 (±0.9 kcal/mol)**

{"isomer": "CC(C)(C)C[C@H](CO)O[C@@H](N)c1[nH]ncc1OC(F)(F)F", "enthalpy_above_the_lowest_of_these_kcal_per_mol": 0.0}
{"isomer": "C[C@H]1[C@H](N)C[C@@H]2[C@@]1(/C=N/O)CN[C@]2(CCO)OC(F)(F)F", "enthalpy_above_the_lowest_of_these_kcal_per_mol": 12.7}

**C12H20N2O3S2 (±0.3 kcal/mol)**

{"isomer": "CO[C@](CCO)(c1nnco1)[C@@H]1CC[C@@](C)(SC)S1", "enthalpy_above_the_lowest_of_these_kcal_per_mol": 0.0}
{"isomer": "CO[C@](CCO)(c1nnco1)[C@H]1CC[C@@](C)(SC)S1", "enthalpy_above_the_lowest_of_these_kcal_per_mol": 0.7}
{"isomer": "CO[C@](CCO)(c1nnco1)[C@@H]1CC[C@](C)(SC)S1", "enthalpy_above_the_lowest_of_these_kcal_per_mol": 0.8}
{"isomer": "CO[C@](CCO)(c1nnco1)[C@H]1CC[C@](C)(SC)S1", "enthalpy_above_the_lowest_of_these_kcal_per_mol": 0.9}

**C7H14O2 (±0.19 kcal/mol)**

{"isomer": "CC(C)C[C@H](O)[C@H]1CO1", "enthalpy_above_the_lowest_of_these_kcal_per_mol": 0.0}
{"isomer": "CC(C)C[C@H](O)[C@@H]1CO1", "enthalpy_above_the_lowest_of_these_kcal_per_mol": 0.5}